Isomers (computed, isolated molecules, 298.15 K)

C7H13NOS (±0.2 kcal/mol)

| isomer | relative enthalpy (kcal/mol) |
| --- | --- |
| O[C@@]12CC[C@@H](S)[C@@H]1CCN2 | 0.0 |
| O[C@@]12CC[C@H](S)[C@@H]1CCN2 | 0.9 |
| O[C@@]12CC[C@@H](S)[C@H]1CCN2 | 10.8 |
| O[C@@]12CC[C@H](S)[C@H]1CCN2 | 10.9 |

C8H14N4O2S (±0.2 kcal/mol)

| isomer | relative enthalpy (kcal/mol) |
| --- | --- |
| CS(=O)(=O)[C@H]1C[C@@H](NCc2cn[nH]n2)C1 | 0.0 |
| CS(=O)(=O)[C@H]1C[C@H](NCc2cn[nH]n2)C1 | 0.5 |

C6H12O3S (±0.2 kcal/mol)

| isomer | relative enthalpy (kcal/mol) |
| --- | --- |
| CO[C@@](O)(C[C@H]1CO1)SC | 0.0 |
| CO[C@@](O)(C[C@@H]1CO1)SC | 1.4 |

C5H5F4NO2 (±0.5 kcal/mol)

| isomer | relative enthalpy (kcal/mol) |
| --- | --- |
| N#C[C@@](O)(CCF)OC(F)(F)F | 0.0 |
| O=C(CC(F)(F)F)O/N=C\CF | 25.4 |

C11H9F3O4 (±0.8 kcal/mol)

| isomer | relative enthalpy (kcal/mol) |
| --- | --- |
| CC(=O)OCOC(=O)c1cccc(C(F)(F)F)c1 | 0.0 |
| O=C(COc1ccccc1)C(=O)COC(F)(F)F | 43.7 |

C13H16O3 (±0.3 kcal/mol)

| isomer | relative enthalpy (kcal/mol) |
| --- | --- |
| O=C(/C=C(\O)Cc1ccccc1)CCCO | 0.0 |
| O=C(/C=C(/O)Cc1ccccc1)CCCO | 8.5 |

C9H10O2 (±0.5 kcal/mol)

| isomer | relative enthalpy (kcal/mol) |
| --- | --- |
| CC(=O)OC1C=CC=CC=C1 | 0.0 |
| COc1cccc([C@@H]2CO2)c1 | 15.6 |
| C#CC/C(=C\C=C)C(=O)OC | 37.7 |

C12H14BClO3 (±0.3 kcal/mol)

| isomer | relative enthalpy (kcal/mol) |
| --- | --- |
| C=C[C@@H](OC/C=C\B(O)O)c1ccc(Cl)cc1 | 0.0 |
| C=C[C@@H](OC/C=C/B(O)O)c1ccc(Cl)cc1 | 1.4 |